## Reaction thermochemistry, computed (isolated molecules, 298.15 K, ±2 kJ/mol)

reaction,type,reaction enthalpy (kJ/mol)
CC(=O)C(O)CC#N + methane (C) ⇌ acetone (CC(C)=O) + N#CCCO,exchange of groups with methane,23
CC(=O)C(O)CC#N + hydrogen ([H][H]) ⇌ CC(O)C(O)CC#N,hydrogenation of the C=O bond,-66
CC(=O)C(O)CC#N ⇌ CC(=O)C=CC#N + water (O),loss of water,47
CC(=O)C(O)CC#N + water (O) ⇌ CC(=O)C(O)CC(N)=O,addition of water to the C≡N bond,-86
CC(=O)C(O)CC#N + hydroxylamine (NO) ⇌ CC(=NO)C(O)CC#N + water (O),oxime formation,-43
CC(=O)C(O)CC#N + chlorine (ClCl) ⇌ N#CCC(O)C(=O)CCl + hydrogen chloride (Cl),chlorination of a saturated carbon,-95
CC(=O)C(O)CC#N + methylamine (CN) ⇌ CN=C(C)C(O)CC#N + water (O),imine formation with methylamine,-13
CC(=O)C(O)CC#N ⇌ CC(=O)C(=O)CC#N + hydrogen ([H][H]),loss of hydrogen from the alcohol,91